# Effects of one substituent (calculated, isolated molecules, 298.15 K, machine-learned potential, ±3 kJ/mol)

## Bond dissociation enthalpy

| substituent | molecule | product | bond dissociation enthalpy (kJ/mol) |
| --- | --- | --- | --- |
| methoxycarbonyl | COC(=O)CCc1cccc(C(C)(C)C)c1 | COC(=O)CCc1[c]c(C(C)(C)C)ccc1 + [H] | 468 |
| methoxy | COCCc1cccc(C(C)(C)C)c1 | COCCc1[c]c(C(C)(C)C)ccc1 + [H] | 465 |
| methylthio | CSCCc1cccc(C(C)(C)C)c1 | CSCCc1[c]c(C(C)(C)C)ccc1 + [H] | 466 |
| carbamoyl | CC(C)(C)c1cccc(CCC(N)=O)c1 | CC(C)(C)c1[c]c(CCC(N)=O)ccc1 + [H] | 467 |
| tert-butyl | CC(C)(C)CCc1cccc(C(C)(C)C)c1 | CC(C)(C)CCc1[c]c(C(C)(C)C)ccc1 + [H] | 465 |
| nitro | CC(C)(C)c1cccc(CC[N+](=O)[O-])c1 | CC(C)(C)c1[c]c(CC[N+](=O)[O-])ccc1 + [H] | 466 |
| methyl | CCCc1cccc(C(C)(C)C)c1 | CCCc1[c]c(C(C)(C)C)ccc1 + [H] | 465 |
| chloro | CC(C)(C)c1cccc(CCCl)c1 | CC(C)(C)c1[c]c(CCCl)ccc1 + [H] | 465 |
| cyano | CC(C)(C)c1cccc(CCC#N)c1 | CC(C)(C)c1[c]c(CCC#N)ccc1 + [H] | 467 |
| aminomethyl | CC(C)(C)c1cccc(CCCN)c1 | CC(C)(C)c1[c]c(CCCN)ccc1 + [H] | 466 |
| trifluoromethyl | CC(C)(C)c1cccc(CCC(F)(F)F)c1 | CC(C)(C)c1[c]c(CCC(F)(F)F)ccc1 + [H] | 465 |
| bromo | CC(C)(C)c1cccc(CCBr)c1 | CC(C)(C)c1[c]c(CCBr)ccc1 + [H] | 466 |
| carboxy | CC(C)(C)c1cccc(CCC(=O)O)c1 | CC(C)(C)c1[c]c(CCC(=O)O)ccc1 + [H] | 466 |
| ethyl | CCCCc1cccc(C(C)(C)C)c1 | CCCCc1[c]c(C(C)(C)C)ccc1 + [H] | 465 |
| formyl | CC(C)(C)c1cccc(CCC=O)c1 | CC(C)(C)c1[c]c(CCC=O)ccc1 + [H] | 466 |
| isopropyl | CC(C)CCc1cccc(C(C)(C)C)c1 | CC(C)CCc1[c]c(C(C)(C)C)ccc1 + [H] | 464 |
| phenyl | CC(C)(C)c1cccc(CCc2ccccc2)c1 | CC(C)(C)c1[c]c(CCc2ccccc2)ccc1 + [H] | 466 |
| acetyl | CC(=O)CCc1cccc(C(C)(C)C)c1 | CC(=O)CCc1[c]c(C(C)(C)C)ccc1 + [H] | 467 |
| hydroxymethyl | CC(C)(C)c1cccc(CCCO)c1 | CC(C)(C)c1[c]c(CCCO)ccc1 + [H] | 465 |
| fluoro | CC(C)(C)c1cccc(CCF)c1 | CC(C)(C)c1[c]c(CCF)ccc1 + [H] | 466 |

| substituent | molecule | product | bond dissociation enthalpy (kJ/mol) |
| --- | --- | --- | --- |
| dimethylamino | CN(C)CC#CCc1ccccc1 | [CH2]N(C)C + [C]#CCc1ccccc1 | 485 |
| methoxy | COCC#CCc1ccccc1 | [CH2]OC + [C]#CCc1ccccc1 | 498 |
| hydroxy | OCC#CCc1ccccc1 | [CH2]O + [C]#CCc1ccccc1 | 498 |
| ethyl | CCCC#CCc1ccccc1 | [CH2]CC + [C]#CCc1ccccc1 | 521 |
| isopropyl | CC(C)CC#CCc1ccccc1 | [CH2]C(C)C + [C]#CCc1ccccc1 | 524 |
| acetamido | CC(=O)NCC#CCc1ccccc1 | [CH2]NC(C)=O + [C]#CCc1ccccc1 | 487 |
| fluoro | FCC#CCc1ccccc1 | [CH2]F + [C]#CCc1ccccc1 | 514 |
| benzyl | C(#CCc1ccccc1)CCc1ccccc1 | [C]#CCc1ccccc1 + [CH2]Cc1ccccc1 | 524 |
| ethynyl | C#CCC#CCc1ccccc1 | C#C[CH2] + [C]#CCc1ccccc1 | 461 |
| aminomethyl | NCCC#CCc1ccccc1 | [CH2]CN + [C]#CCc1ccccc1 | 526 |
| nitro | O=[N+]([O-])CC#CCc1ccccc1 | [CH2][N+](=O)[O-] + [C]#CCc1ccccc1 | 510 |
| phenoxy | C(#CCc1ccccc1)COc1ccccc1 | [C]#CCc1ccccc1 + [CH2]Oc1ccccc1 | 509 |
| methoxycarbonyl | COC(=O)CC#CCc1ccccc1 | [CH2]C(=O)OC + [C]#CCc1ccccc1 | 495 |
| cyano | N#CCC#CCc1ccccc1 | [CH2]C#N + [C]#CCc1ccccc1 | 477 |
| trifluoromethyl | FC(F)(F)CC#CCc1ccccc1 | [CH2]C(F)(F)F + [C]#CCc1ccccc1 | 524 |
| H | CC#CCc1ccccc1 | [CH3] + [C]#CCc1ccccc1 | 523 |
| tert-butyl | CC(C)(C)CC#CCc1ccccc1 | [CH2]C(C)(C)C + [C]#CCc1ccccc1 | 530 |

## Hydrogenation of the C=O bond with [H][H]

| substituent | molecule | product | reaction enthalpy (kJ/mol) |
| --- | --- | --- | --- |
| carbamoyl | CC(=O)OCC(=O)CC(N)=O | CC(=O)OCC(O)CC(N)=O | -79 |
| 4-fluorophenyl | CC(=O)OCC(=O)Cc1ccc(F)cc1 | CC(=O)OCC(O)Cc1ccc(F)cc1 | -73 |
| cyclopropyl | CC(=O)OCC(=O)CC1CC1 | CC(=O)OCC(O)CC1CC1 | -70 |
| aminomethyl | CC(=O)OCC(=O)CCN | CC(=O)OCC(O)CCN | -64 |
| tert-butyl | CC(=O)OCC(=O)CC(C)(C)C | CC(=O)OCC(O)CC(C)(C)C | -60 |
| acetamido | CC(=O)NCC(=O)COC(C)=O | CC(=O)NCC(O)COC(C)=O | -76 |
| hydroxymethyl | CC(=O)OCC(=O)CCO | CC(=O)OCC(O)CCO | -63 |
| methylthio | CSCC(=O)COC(C)=O | CSCC(O)COC(C)=O | -69 |
| acetoxy | CC(=O)OCC(=O)COC(C)=O | CC(=O)OCC(O)COC(C)=O | -75 |
| methyl | CCC(=O)COC(C)=O | CCC(O)COC(C)=O | -67 |
| benzyl | CC(=O)OCC(=O)CCc1ccccc1 | CC(=O)OCC(O)CCc1ccccc1 | -68 |
| 2-hydroxyethyl | CC(=O)OCC(=O)CCCO | CC(=O)OCC(O)CCCO | -64 |
| carboxy | CC(=O)OCC(=O)CC(=O)O | CC(=O)OCC(O)CC(=O)O | -77 |
| chloro | CC(=O)OCC(=O)CCl | CC(=O)OCC(O)CCl | -82 |
| bromo | CC(=O)OCC(=O)CBr | CC(=O)OCC(O)CBr | -81 |
| amino | CC(=O)OCC(=O)CN | CC(=O)OCC(O)CN | -71 |
| methylsulfonyl | CC(=O)OCC(=O)CS(C)(=O)=O | CC(=O)OCC(O)CS(C)(=O)=O | -75 |
| 4-methoxyphenyl | COc1ccc(CC(=O)COC(C)=O)cc1 | COc1ccc(CC(O)COC(C)=O)cc1 | -71 |
| ethyl | CCCC(=O)COC(C)=O | CCCC(O)COC(C)=O | -66 |
| nitro | CC(=O)OCC(=O)C[N+](=O)[O-] | CC(=O)OCC(O)C[N+](=O)[O-] | -83 |